Isomers of C10H13NO (calculated, gas phase, 298.15 K, ±2 kJ/mol)

isomer: ΔH relative to the lowest isomer listed (kJ/mol)
CC(C)(C)c1cc(C=O)ccn1: 0.0
C#CCC/C(=N\CC#CC)OC: 378.5